# Computed bonds broken and formed (isolated molecules, 298.15 K, bond dissociation enthalpies in kcal/mol, from a machine-learned potential, ±0.7 kcal/mol)

O=Cc1cccc(C=CCc2ccccc2)c1 + S -> O=Cc1cccc(C=CCS)c1 + c1ccccc1: ΔH 6.3 kcal/mol
  broken: C-C in O=Cc1cccc(C=CCc2ccccc2)c1 84.2, S-H in S 90.9
  formed: C-S in O=Cc1cccc(C=CCS)c1 56.2, C-H in c1ccccc1 112.6